Heats of reaction, calculated (isolated molecules, 298.15 K, ±0.8 kcal/mol)

reaction: reaction enthalpy (kcal/mol); Gibbs energy of reaction (kcal/mol)
C#CCCC(Br)c1cccc(C(=O)O)c1 -> C#CCC=Cc1cccc(C(=O)O)c1 + hydrogen bromide, Br: 15.3; 3.9